# Conformers (calculated, gas phase, atoms numbered as in the SMILES, hydrogens last, ±0.4 kJ/mol)

## COc1oc(CN)cc1C

conformer,shape,relative energy (kJ/mol)
1,C1-O2-C3-O4 60°; O4-C5-C6-N7 165°; C5-C6-N7-H16 -68°,0.0
2,C1-O2-C3-O4 -2°; O4-C5-C6-N7 -66°; C5-C6-N7-H16 60°,0.4
3,C1-O2-C3-O4 51°; O4-C5-C6-N7 -68°; C5-C6-N7-H16 -64°,0.4
4,C1-O2-C3-O4 -58°; O4-C5-C6-N7 -128°; C5-C6-N7-H16 53°,3.7
5,C1-O2-C3-O4 -164°; O4-C5-C6-N7 62°; C5-C6-N7-H16 55°,5.2

## COc1oc(NC(C)=O)cc1C(=O)O

conformer,shape,relative energy (kJ/mol)
1,C1-O2-C3-O4 -126°; O4-C5-N6-C7 -179°; C5-N6-C7-C8 -179°; C10-C11-C12-O13 -176°; C11-C12-O14-H23 -179°,0.0
2,C1-O2-C3-O4 -1°; O4-C5-N6-C7 -180°; C5-N6-C7-C8 -179°; C10-C11-C12-O13 0°; C11-C12-O14-H23 180°,5.3
3,C1-O2-C3-O4 -99°; O4-C5-N6-C7 179°; C5-N6-C7-C8 -180°; C10-C11-C12-O13 -4°; C11-C12-O14-H23 179°,5.4
4,C1-O2-C3-O4 0°; O4-C5-N6-C7 -179°; C5-N6-C7-C8 179°; C10-C11-C12-O13 180°; C11-C12-O14-H23 -180°,5.4
5,C1-O2-C3-O4 125°; O4-C5-N6-C7 -179°; C5-N6-C7-C8 178°; C10-C11-C12-O13 -4°; C11-C12-O14-H23 -179°,8.2

## COc1oc(O)cc1C(N)=O

conformer,shape,relative energy (kJ/mol)
1,C1-O2-C3-O4 -46°; O4-C5-O6-H15 179°; C7-C8-C9-N10 -178°; C8-C9-N10-H17 174°,0.0
2,C1-O2-C3-O4 53°; O4-C5-O6-H15 48°; C7-C8-C9-N10 179°; C8-C9-N10-H17 -173°,0.5
3,C1-O2-C3-O4 -1°; O4-C5-O6-H15 179°; C7-C8-C9-N10 180°; C8-C9-N10-H17 180°,1.4
4,C1-O2-C3-O4 -112°; O4-C5-O6-H15 2°; C7-C8-C9-N10 -12°; C8-C9-N10-H17 -171°,8.4
5,C1-O2-C3-O4 149°; O4-C5-O6-H15 174°; C7-C8-C9-N10 -21°; C8-C9-N10-H17 -173°,13.3